Geometry and vibrations, computed (isolated molecules, Å, at the energy minimum)

C#C[C@@H]1CN[C@@H](C(N)=O)[C@@H](Cl)C[C@H]1OC(F)(F)F, C10H12ClF3N2O2

30
C#C[C@@H]1CN[C@@H](C(N)=O)[C@@H](Cl)C[C@H]1OC(F)(F)F
C -0.92 0.79 1.23
H -0.10 0.19 1.66
F 1.12 -3.92 -2.42
F -0.12 -3.68 -0.67
H -2.00 3.07 3.43
H -1.41 -0.08 -1.63
C 0.90 -3.16 -1.36
C 2.52 0.03 -1.34
H 1.45 2.35 -0.56
N -0.32 1.82 0.40
C 0.32 -0.95 -0.76
C 1.10 0.32 -1.14
C 3.70 -0.17 -1.44
N -1.56 2.66 2.64
O 0.64 -1.92 -1.79
H -2.13 -0.97 1.16
H -0.95 2.09 -0.34
H 1.62 1.21 0.75
C -1.19 -0.74 -0.80
H 4.74 -0.37 -1.56
Cl -3.33 0.66 0.01
C -1.82 -0.18 0.48
H -1.67 -1.70 -1.03
H 0.67 -1.34 0.20
H 0.68 0.66 -2.09
C 1.00 1.47 -0.10
H -1.01 3.19 1.99
O -2.25 0.56 3.20
F 1.97 -3.22 -0.57
C -1.66 1.33 2.46

Vibrational wavenumbers, cm⁻¹: 33, 42, 51, 62, 72, 81, 124, 142, 169, 192, 216, 231, 255, 287, 302, 318, 339, 394, 440, 458, 470, 480, 510, 528, 550, 573, 595, 633, 642, 654, 667, 670, 682, 706, 736, 794, 845, 879, 930, 961, 979, 1023, 1061, 1067, 1076, 1100, 1105, 1130, 1145, 1183, 1193, 1214, 1244, 1269, 1279, 1307, 1309, 1326, 1330, 1356, 1361, 1371, 1384, 1397, 1411, 1429, 1490, 1499, 1501, 1592, 1771, 2177, 3028, 3037, 3056, 3063, 3076, 3108, 3122, 3138, 3461, 3513, 3594, 3741
Zero-point energy: 6.120 eV
Entropy at 298.15 K (vibrations below 60 cm^-1 counted as 60): 565.4 J/(mol K)
Rotational constants (GHz): 0.602, 0.231, 0.197

C#C[C@@H]1CN[C@H](C(N)=O)[C@@H](Cl)C[C@@H]1OC(F)(F)F, C10H12ClF3N2O2

30
C#C[C@@H]1CN[C@H](C(N)=O)[C@@H](Cl)C[C@@H]1OC(F)(F)F
F -0.06 1.62 3.71
H 0.97 0.11 2.13
F -1.03 -0.29 3.73
C 0.26 0.20 1.31
C -0.18 -1.18 0.83
N -1.44 -1.04 -3.10
O -1.55 -2.74 -1.60
C -0.95 -1.80 -2.10
H -0.27 -1.82 1.71
H 1.91 0.79 0.15
H 0.38 1.94 -1.66
H 0.90 4.67 1.38
H -1.19 -1.09 0.42
H -0.88 -0.30 -3.47
H 1.12 -2.05 -2.27
C -1.05 0.92 3.14
C 0.47 -1.43 -1.65
C 0.23 1.00 -1.14
H 1.78 0.06 -2.06
H -0.85 0.86 -1.05
H 0.40 -2.95 -0.19
Cl 2.41 -1.85 0.21
C 0.89 2.50 0.71
O -0.94 0.84 1.82
H -2.33 -1.28 -3.49
C 0.89 3.66 1.06
N 0.78 -0.05 -1.99
C 0.88 1.11 0.25
C 0.66 -1.90 -0.21
F -2.20 1.50 3.44

Vibrational wavenumbers, cm⁻¹: 25, 42, 53, 62, 73, 112, 118, 149, 178, 188, 195, 232, 261, 291, 317, 329, 337, 403, 417, 452, 476, 497, 511, 538, 552, 577, 616, 622, 636, 651, 663, 696, 706, 726, 744, 774, 835, 876, 896, 942, 966, 1004, 1017, 1044, 1081, 1089, 1106, 1125, 1171, 1183, 1211, 1232, 1243, 1257, 1282, 1301, 1308, 1322, 1343, 1356, 1369, 1384, 1386, 1407, 1418, 1432, 1491, 1505, 1518, 1590, 1761, 2177, 3051, 3052, 3061, 3067, 3096, 3110, 3118, 3138, 3462, 3543, 3590, 3737
Zero-point energy: 6.129 eV
Entropy at 298.15 K (vibrations below 60 cm^-1 counted as 60): 561.7 J/(mol K)
Rotational constants (GHz): 0.537, 0.247, 0.240

CP(C)OC(=O)c1cc(Cl)c(CCO)cn1, C10H13ClNO3P

29
CP(C)OC(=O)c1cc(Cl)c(CCO)cn1
H 2.61 -4.55 -2.38
N -0.35 -0.58 0.18
C 1.05 -3.08 -2.27
C 1.23 -0.55 -2.11
H -1.50 1.50 4.27
C -0.04 -1.69 -0.47
H 0.27 -3.80 -2.01
H -2.53 2.92 4.40
H -0.43 -2.61 -0.06
O 2.27 -3.92 -0.43
H -2.94 1.64 3.24
C -0.18 1.85 0.39
O 0.17 2.92 -0.04
H -2.87 4.67 2.18
P -1.11 3.07 2.47
H -2.03 4.36 0.65
H 1.28 1.59 -1.81
H 3.18 -2.91 -2.01
C -2.44 3.89 1.54
C -2.13 2.19 3.70
C 2.39 -3.64 -1.82
H 1.06 -2.98 -3.36
H 3.14 -4.14 -0.09
H -3.22 3.19 1.26
C 0.92 0.64 -1.46
Cl 2.22 -0.49 -3.52
C 0.74 -1.76 -1.63
O -0.89 1.69 1.50
C 0.13 0.56 -0.32

Vibrational wavenumbers, cm⁻¹: 21, 37, 50, 64, 75, 96, 115, 171, 172, 176, 184, 198, 221, 231, 260, 275, 287, 342, 354, 360, 434, 452, 492, 516, 590, 641, 695, 717, 725, 740, 756, 797, 806, 835, 872, 884, 897, 926, 928, 952, 974, 975, 1059, 1079, 1100, 1157, 1182, 1223, 1259, 1276, 1301, 1311, 1316, 1329, 1333, 1379, 1408, 1447, 1454, 1465, 1468, 1483, 1486, 1510, 1530, 1595, 1627, 1752, 3018, 3033, 3036, 3056, 3070, 3115, 3120, 3126, 3139, 3148, 3176, 3228, 3863
Zero-point energy: 6.010 eV
Entropy at 298.15 K (vibrations below 60 cm^-1 counted as 60): 568.6 J/(mol K)
Rotational constants (GHz): 0.907, 0.184, 0.160